**Computed conformers of COC(=O)[C@@H]1SCC[C@@H]1Nc1cccc(O[C@@H](C)C=O)c1 (isolated molecules, atoms numbered as in the SMILES, hydrogens last, machine-learned potential, ±0.1 kcal/mol)**

| conformer | shape | relative energy (kcal/mol) |
| --- | --- | --- |
| 1 | C1-O2-C3-O4 -2°; O2-C3-C5-S6 -84°; C8-C9-N10-C11 177°; C9-N10-C11-C12 154°; C14-C15-O16-C17 -2° | 0.00 |
| 2 | C1-O2-C3-O4 -3°; O2-C3-C5-S6 -78°; C8-C9-N10-C11 70°; C9-N10-C11-C12 27°; C14-C15-O16-C17 -3°; hydrogen bond N10-H···O4 2.14 Å | 1.15 |
| 3 | C1-O2-C3-O4 -2°; O2-C3-C5-S6 -82°; C8-C9-N10-C11 177°; C9-N10-C11-C12 -27°; C14-C15-O16-C17 -178° | 1.39 |
| 4 | C1-O2-C3-O4 -3°; O2-C3-C5-S6 -79°; C8-C9-N10-C11 72°; C9-N10-C11-C12 -159°; C14-C15-O16-C17 3°; hydrogen bond N10-H···O4 2.15 Å | 1.88 |
| 5 | C1-O2-C3-O4 -2°; O2-C3-C5-S6 -84°; C8-C9-N10-C11 177°; C9-N10-C11-C12 -27°; C14-C15-O16-C17 -12° | 2.95 |